Enthalpies of isomers, calculated (gas phase, 298.15 K):

**C9H8N2S (±2 kJ/mol)**

isomer	ΔH relative to the lowest isomer listed (kJ/mol)
C#Cc1cc(SC)nc(C=C)n1	201
N#Cc1ccc(N2C[C@H]2S)cc1	128
Sc1cc(-c2ccccc2)[nH]n1	25
CSc1ccnc2ncccc12	0

**C9H8N2 (±0.9 kJ/mol)**

isomer	ΔH relative to the lowest isomer listed (kJ/mol)
N#C/C=N/Cc1ccccc1	2
N#C/C=N\Cc1ccccc1	0

**C8H10O3 (±2 kJ/mol)**

isomer	ΔH relative to the lowest isomer listed (kJ/mol)
CC#CCOC(=O)/C=C/OC	30
C=C/C=C/C(=O)OC[C@H]1CO1	0

**C10H11NOSi (±2 kJ/mol)**

isomer	ΔH relative to the lowest isomer listed (kJ/mol)
[SiH3]c1cc(Cc2ccccc2)on1	102
Cc1ccc(-c2cc([SiH3])no2)cc1	86
Nc1ccc(-c2ccc([SiH3])o2)cc1	0

**C6H11NO2 (±0.8 kJ/mol)**

isomer	ΔH relative to the lowest isomer listed (kJ/mol)
CN(/C=C\CO)CC=O	12
CN(/C=C/CO)CC=O	0

**C12H15F3O2 (±3 kJ/mol)**

isomer	ΔH relative to the lowest isomer listed (kJ/mol)
CCC[C@](O)(OC)c1ccc(C(F)(F)F)cc1	58
CC(C)C(O)(O)Cc1ccc(C(F)(F)F)cc1	0